Geometry, computed (gas phase, Å, at the energy minimum)

29
C10H13BO5
C 0.03 1.95 1.29
H -2.68 -2.13 0.05
H 2.15 -1.98 -1.48
H 1.97 1.98 0.46
O -2.27 -3.05 2.68
C 0.45 2.63 -1.08
O -1.13 -0.85 -0.15
H -1.10 -2.90 0.22
H -1.37 2.28 3.05
C 2.00 -1.16 -2.17
C -0.72 2.12 2.22
H -0.03 1.14 -2.72
B -1.81 -1.93 2.07
O 2.99 0.86 -1.38
O -1.55 -0.82 2.80
C 0.17 -0.68 0.05
H -1.17 -0.08 2.32
H -2.33 -2.94 3.64
H -0.22 3.45 -0.89
C 0.93 1.82 0.16
H 1.31 2.97 -1.66
C -1.69 -2.03 0.49
C 0.73 0.52 -0.68
H 1.03 -1.30 -2.66
C -0.16 1.33 -1.66
O 0.85 -1.39 0.75
H 2.79 -1.16 -2.91
H -1.21 1.22 -1.40
C 2.03 0.13 -1.40

Structure: C#C[C@@H]1CC[C@]1(C(C)=O)C(=O)OCB(O)O

43
C15H23N2O2P
H -0.83 -0.96 3.19
C 0.87 -1.54 -2.76
N 2.10 -0.59 -0.85
H -1.23 -0.99 -1.12
C -0.41 4.00 -0.30
H 1.95 -0.11 0.03
H -1.47 1.14 -1.24
H -0.90 -2.92 0.34
C -1.24 -0.03 3.60
H 1.21 1.60 3.58
C 0.93 1.24 2.59
H 3.48 -0.45 -2.43
C -0.94 2.92 -0.30
C -3.07 1.51 0.15
O -0.25 -0.38 0.62
H 0.86 -2.69 0.27
P -0.93 1.40 2.49
C 0.83 -0.60 -1.56
C -1.59 1.62 -0.28
H -0.78 0.17 4.56
H 0.95 -3.67 -3.16
C 1.00 -2.99 -2.31
H -3.24 -0.11 1.72
C 3.15 0.13 -1.57
H -3.32 2.27 0.89
H 0.57 0.41 -1.90
H 0.09 4.94 -0.29
C -2.75 0.15 0.79
C -0.27 -1.10 -0.61
H 1.95 -3.13 -1.79
H 1.20 0.19 2.51
H 4.00 0.27 -0.91
H -0.06 -1.43 -3.33
H -2.31 -0.15 3.76
H -3.81 1.53 -0.65
C 1.71 1.98 1.60
H -2.89 -0.67 0.08
H 2.82 1.12 -1.92
O -0.08 -3.35 -1.45
N 2.36 2.52 0.82
C -1.26 0.58 0.84
C -0.08 -2.57 -0.28
H 1.69 -1.28 -3.42

Structure: C#C[C@@H]1CC[C@]1(O[C@@H]1COCC[C@@H]1NC)[P@@](C)CC#N

43
C15H23N2O2P
H -2.53 0.99 0.27
P -0.06 1.48 -2.53
H 1.93 0.46 -1.50
H 2.24 1.06 -3.14
C 2.37 2.50 -1.64
H 1.08 -3.44 0.98
C -2.21 1.45 -0.67
C -3.87 0.74 -2.62
C -0.51 2.57 0.00
H 0.14 -0.97 -2.56
N 2.82 3.46 -1.19
C 1.76 1.29 -2.19
H -1.37 -0.40 -3.32
H 2.59 -1.86 2.18
H -4.54 0.47 -3.41
H -0.73 -1.18 3.23
H 0.31 3.23 -0.27
C 1.48 0.35 1.42
H 1.62 1.39 1.11
C -3.12 1.04 -1.73
H -0.66 0.41 1.67
C -0.06 -1.63 1.38
H 3.25 -2.24 0.58
C -0.30 -0.21 -3.21
O 2.47 -0.39 0.73
C -0.67 1.24 -0.79
C -1.93 2.95 -0.44
C 2.43 -1.76 1.10
H -1.94 3.49 -1.38
O -0.17 0.01 -0.31
H -1.00 -1.97 0.93
H 0.97 -2.31 -0.37
H 0.48 -3.83 3.06
C 1.10 -2.38 0.72
H 1.63 0.28 2.50
N -0.05 -1.81 2.82
C -0.37 -3.17 3.25
H -2.57 3.45 0.29
H -0.55 -3.17 4.32
H -1.25 -3.58 2.74
C 0.08 -0.14 1.08
H 0.16 -0.25 -4.19
H -0.48 2.40 1.08

Structure: C#C[C@@H]1CC[C@]1(O[C@@H]1COCC[C@H]1NC)[P@](C)CC#N

33
C12H17ClO2S
C -1.70 0.58 -1.87
C -1.26 -0.17 -0.59
C 0.88 -1.29 3.27
C -0.29 -2.02 -2.00
H 0.29 3.37 0.33
C 0.09 0.13 0.02
O 0.05 1.40 0.64
C 0.45 -0.91 1.06
H -1.97 -2.30 -0.78
H 2.64 3.25 -0.44
H -0.85 0.81 -2.50
H -0.58 0.17 2.62
H 2.61 1.49 -0.28
C -2.40 -0.71 -2.33
H -2.34 -0.98 -3.38
C -0.29 -0.85 2.40
C 0.71 -2.43 -2.53
H 0.86 0.11 -0.76
Cl -1.75 -1.87 2.52
H 1.59 -2.80 -3.00
O 2.55 2.59 1.47
H 0.41 -1.91 0.63
H -2.03 -0.08 0.18
S 2.04 -0.72 1.96
C -1.49 -1.51 -1.35
C 2.19 2.42 0.12
H 0.45 2.39 -1.14
H -3.44 -0.75 -1.99
H 0.94 -2.37 3.38
H 2.27 1.79 1.93
H 0.99 -0.79 4.23
C 0.69 2.45 -0.08
H -2.31 1.48 -1.74

Structure: C#C[C@@H]1CC[C@@H]1[C@@H](OCCO)[C@H]1SC[C@@H]1Cl

33
C12H17ClO2S
H -2.49 0.11 0.49
H -1.55 -2.32 1.27
C -1.64 2.97 1.69
C 3.36 -1.85 -0.92
C -0.30 2.30 -2.45
C 2.49 -1.08 0.07
H 0.35 0.07 1.61
S 1.92 -1.98 -2.05
Cl 2.87 -1.35 1.79
C -0.16 0.81 -2.27
C -1.72 1.78 1.51
O 0.25 0.60 -0.92
H 0.90 -2.55 0.08
C -0.46 -0.43 1.07
O -1.34 2.84 -1.67
H 0.66 2.78 -2.22
H -1.65 -0.14 3.43
H -0.88 -1.13 -0.91
C -2.04 -0.59 2.51
H 3.64 -2.83 -0.55
C -1.04 -1.59 1.90
H 2.55 -0.01 -0.11
C -0.04 -0.67 -0.36
H -1.13 0.33 -2.44
H -0.53 2.51 -3.49
H -1.57 4.02 1.85
H -1.16 2.64 -0.75
C -1.78 0.34 1.30
C 1.15 -1.61 -0.42
H -0.36 -2.11 2.58
H 0.57 0.39 -2.96
H -3.06 -0.91 2.68
H 4.22 -1.32 -1.33

Structure: C#C[C@@H]1CC[C@H]1[C@@H](OCCO)[C@H]1SC[C@@H]1Cl